## Bond strengths of C=CC(OC)S(C)=O, computed (gas phase, 298.15 K, some bonds left out, machine-learned potential, ±0.5 kcal/mol)

bond: radicals formed; bond dissociation enthalpy (kcal/mol)
C-S: C=C[CH]OC + C[S]=O; 35.6
C-S: C=CC(OC)[S]=O + methyl radical, [CH3]; 55.4
C-O: C=C[CH]S(C)=O + methoxy radical, C[O]; 71.3
C-H: C=C[C](OC)S(C)=O + hydrogen atom, [H]; 84.8
C-H: [CH2]OC(C=C)S(C)=O + hydrogen atom, [H]; 97.4
C-C: vinyl radical, [CH]=C + CO[CH]S(C)=O; 97.9
C-H: [CH2]S(=O)C(C=C)OC + hydrogen atom, [H]; 101.4
C-H: C=[C]C(OC)S(C)=O + hydrogen atom, [H]; 110.2
C-H: [CH]=CC(OC)S(C)=O + hydrogen atom, [H]; 112.2